Computed conformers (isolated molecules, atoms numbered as in the SMILES, hydrogens last, from a machine-learned potential, ±0.4 kJ/mol)

[O-]/[O+]=C\OC(F)(F)F

conformer: shape | relative energy (kJ/mol)
- 1: O2-C3-O4-C5 -180°; C3-O4-C5-F6 180° | 0.00
- 2: O2-C3-O4-C5 1°; C3-O4-C5-F6 179° | 11.20

C#CNC(=O)c1cc(OCC)ncn1

- 1: C2-N3-C4-O5 0°; N3-C4-C6-C7 180°; C7-C8-O9-C10 -180°; C8-O9-C10-C11 180° | 0.00
- 2: C2-N3-C4-O5 0°; N3-C4-C6-C7 180°; C7-C8-O9-C10 179°; C8-O9-C10-C11 -82° | 1.62
- 3: C2-N3-C4-O5 0°; N3-C4-C6-C7 -180°; C7-C8-O9-C10 2°; C8-O9-C10-C11 80° | 16.18

C[C@@]12CN(C#N)CS[C@]1(B(O)O)[C@@H](OC(F)(F)F)[C@@H]2O

- 1: S8-C9-B10-O11 70°; C9-B10-O11-H28 -176°; C9-B10-O12-H29 -4°; C9-C13-O14-C15 -172°; C13-O14-C15-F16 63°; hydrogen bond O12-H···O14 1.97 Å | 0.00
- 2: S8-C9-B10-O11 -3°; C9-B10-O11-H28 -180°; C9-B10-O12-H29 176°; C9-C13-O14-C15 -171°; C13-O14-C15-F16 -176° | 21.23
- 3: S8-C9-B10-O11 -158°; C9-B10-O11-H28 -178°; C9-B10-O12-H29 176°; C9-C13-O14-C15 -174°; C13-O14-C15-F16 -58° | 23.44
- 4: S8-C9-B10-O11 -92°; C9-B10-O11-H28 172°; C9-B10-O12-H29 -172°; C9-C13-O14-C15 -174°; C13-O14-C15-F16 -178° | 26.14
- 5: S8-C9-B10-O11 77°; C9-B10-O11-H28 -173°; C9-B10-O12-H29 173°; C9-C13-O14-C15 -95°; C13-O14-C15-F16 -70° | 26.36

CC(=O)NCOC[N+](=O)[O-]

- 1: C1-C2-N4-C5 -171°; C2-N4-C5-O6 92°; N4-C5-O6-C7 -63°; C5-O6-C7-N8 92°; O6-C7-N8-O9 3° | 0.00
- 2: C1-C2-N4-C5 176°; C2-N4-C5-O6 -94°; N4-C5-O6-C7 61°; C5-O6-C7-N8 -93°; O6-C7-N8-O9 -179° | 0.37
- 3: C1-C2-N4-C5 -176°; C2-N4-C5-O6 76°; N4-C5-O6-C7 -111°; C5-O6-C7-N8 -81°; O6-C7-N8-O9 -165° | 2.13